# Bonds broken and formed (calculated, isolated molecules, 298.15 K, bond dissociation enthalpies in kJ/mol, ±1.8 kJ/mol)

CC(Cl)CS + CCl -> CC + SCC(Cl)Cl; broken C-C in CC(Cl)CS 368.6, C-Cl in CCl 349.7; formed C-C in CC 376.5, C-Cl in SCC(Cl)Cl 329.5; ΔH 718.3 - 706.0 = 12.3 kJ/mol